# Electron affinities of radicals, computed (gas phase, 298.15 K, ±2 kJ/mol)

radical: anion | electron affinity (kJ/mol)
- C=CN1CC(C[O])CC1=O: C=CN1CC(C[O-])CC1=O | 239
- C=CN1CC(CO)[CH]C1=O: C=CN1CC(CO)[CH-]C1=O | 208
- C=CN1CC(Cc2ccccc2)[CH]C1=O: C=CN1CC(Cc2ccccc2)[CH-]C1=O | 184
- C=CN1CC(F)[CH]C1=O: C=CN1CC(F)[CH-]C1=O | 237
- C=CN1CC([O])CC1=O: C=CN1CC([O-])CC1=O | 254
- C=CN1CC(O)[CH]C1=O: C=CN1CC(O)[CH-]C1=O | 223
- C=CN1C[C](S(C)(=O)=O)CC1=O: C=CN1C[C-](S(C)(=O)=O)CC1=O | 234
- [CH2]S(=O)(=O)C1CC(=O)N(C=C)C1: C=CN1CC(S([CH2-])(=O)=O)CC1=O | 268
- C=CN1CC(S(C)(=O)=O)[CH]C1=O: C=CN1CC(S(C)(=O)=O)[CH-]C1=O | 254
- C=CN1CC(SC)[CH]C1=O: C=CN1CC(SC)[CH-]C1=O | 211